## Geometry and vibrations of N#C[C@@H]1CCCCCC[C@H]1C(F)(F)F, C10H14F3N (computed, gas phase, Å, at the energy minimum)

28
N#C[C@@H]1CCCCCC[C@H]1C(F)(F)F C10H14F3N
N -1.6376 0.5422 -3.1117
C -0.8229 0.0891 -2.4273
C 0.1571 -0.4945 -1.5020
C -0.5380 -1.6196 -0.7086
C -1.7358 -1.2532 0.1680
C -1.4557 -0.7381 1.5825
C -0.9871 0.7176 1.6878
C 0.5226 0.9087 1.8002
C 1.3474 0.2499 0.6981
C 0.8578 0.6396 -0.7050
C 2.0137 1.1714 -1.5241
F 2.9866 0.2568 -1.6664
F 1.6379 1.5350 -2.7535
F 2.5640 2.2439 -0.9433
H 0.9164 -0.9857 -2.1149
H -0.8811 -2.3258 -1.4660
H 0.2093 -2.1537 -0.1217
H -2.3698 -0.5361 -0.3604
H -2.3327 -2.1614 0.2654
H -0.7394 -1.3998 2.0795
H -2.3878 -0.8367 2.1402
H -1.4384 1.1773 2.5678
H -1.3796 1.2781 0.8349
H 0.8591 0.5175 2.7627
H 0.7412 1.9792 1.8059
H 1.3341 -0.8316 0.8122
H 2.3877 0.5479 0.8195
H 0.1709 1.4821 -0.6198

Vibrational wavenumbers, cm⁻¹: 14, 73, 110, 117, 126, 187, 205, 221, 259, 304, 334, 361, 375, 386, 447, 462, 470, 547, 564, 596, 616, 680, 746, 764, 826, 844, 881, 886, 917, 932, 1002, 1013, 1046, 1051, 1125, 1128, 1134, 1141, 1159, 1184, 1218, 1229, 1243, 1274, 1288, 1302, 1313, 1325, 1336, 1357, 1380, 1392, 1400, 1402, 1408, 1416, 1428, 1486, 1492, 1494, 1497, 1509, 1524, 2290, 3018, 3027, 3030, 3031, 3047, 3058, 3066, 3074, 3077, 3079, 3081, 3086, 3094, 3124
Zero-point energy: 610.9 kJ/mol
Entropy at 298.15 K (vibrations below 60 cm^-1 counted as 60): 470.2 J/(mol K)
Rotational constants (GHz): 0.916, 0.572, 0.431